# Calculated bonds broken and formed (gas phase, 298.15 K, bond dissociation enthalpies in kcal/mol, ±0.5 kcal/mol)

C=Cc1cc(OC)[nH]n1 + OO -> O + C=C(O)c1cc(OC)[nH]n1; broken H-C in C=Cc1cc(OC)[nH]n1 107.5, O-O in OO 50.1; formed H-O in O 118.6, C-O in C=C(O)c1cc(OC)[nH]n1 109.7; ΔH 157.6 - 228.3 = -70.7 kcal/mol

NC(=O)C=CCC(N)=O + O -> NC(=O)C=C(O)CC(N)=O + [H][H]; broken C-H in NC(=O)C=CCC(N)=O 107.6, O-H in O 118.6; formed C-O in NC(=O)C=C(O)CC(N)=O 118.0, H-H in [H][H] 104.1; ΔH 226.2 - 222.1 = 4.1 kcal/mol

O=C(CS)OCc1ccccc1 + C -> COCc1ccccc1 + O=CCS; broken O-C in O=C(CS)OCc1ccccc1 99.3, C-H in C 104.7; formed O-C in COCc1ccccc1 83.7, C-H in O=CCS 89.7; ΔH 204.0 - 173.4 = 30.6 kcal/mol